Conformers (computed, gas phase, atoms numbered as in the SMILES, hydrogens last, ±0.4 kJ/mol)

**N#CC(O)(C#N)CN**

conformer: shape, relative energy (kJ/mol)
1: C2-C3-O4-H9 -82°; C2-C3-C7-N8 70°; C3-C7-N8-H12 154°; hydrogen bond O4-H···N8 2.10 Å, 0.0
2: C2-C3-O4-H9 60°; C2-C3-C7-N8 59°; C3-C7-N8-H12 56°, 6.6
3: C2-C3-O4-H9 61°; C2-C3-C7-N8 -60°; C3-C7-N8-H12 62°, 7.7
4: C2-C3-O4-H9 59°; C2-C3-C7-N8 59°; C3-C7-N8-H12 62°, 14.1

**O=C(O)CNS(=O)(=O)c1cccc(O)c1**

1: O1-C2-O3-H16 0°; O1-C2-C4-N5 14°; C2-C4-N5-S6 96°; C4-N5-S6-O7 53°; N5-S6-C9-C10 92°, 0.0
2: O1-C2-O3-H16 1°; O1-C2-C4-N5 18°; C2-C4-N5-S6 93°; C4-N5-S6-O7 53°; N5-S6-C9-C10 -84°, 1.0
3: O1-C2-O3-H16 -3°; O1-C2-C4-N5 148°; C2-C4-N5-S6 -82°; C4-N5-S6-O7 -47°; N5-S6-C9-C10 90°, 4.6
4: O1-C2-O3-H16 1°; O1-C2-C4-N5 9°; C2-C4-N5-S6 -152°; C4-N5-S6-O7 159°; N5-S6-C9-C10 99°, 6.8
5: O1-C2-O3-H16 1°; O1-C2-C4-N5 -19°; C2-C4-N5-S6 -84°; C4-N5-S6-O7 157°; N5-S6-C9-C10 101°, 8.6

**CC(=O)[C@@H](N)C(=O)NCC(F)(F)F**

1: C1-C2-C4-N5 171°; C2-C4-N5-H18 -2°; C2-C4-C6-O7 66°; C4-C6-N8-C9 -178°; C6-N8-C9-C10 106°; hydrogen bond N5-H···O3 2.08 Å; hydrogen bond N8-H···N5 2.08 Å, 0.0
2: C1-C2-C4-N5 -169°; C2-C4-N5-H18 -19°; C2-C4-C6-O7 76°; C4-C6-N8-C9 175°; C6-N8-C9-C10 -102°; hydrogen bond N5-H···O3 2.08 Å, 0.1
3: C1-C2-C4-N5 -176°; C2-C4-N5-H18 -131°; C2-C4-C6-O7 71°; C4-C6-N8-C9 176°; C6-N8-C9-C10 -105°; hydrogen bond N5-H···O3 2.06 Å; hydrogen bond N8-H···N5 2.12 Å, 0.2
4: C1-C2-C4-N5 -179°; C2-C4-N5-H18 -9°; C2-C4-C6-O7 68°; C4-C6-N8-C9 -177°; C6-N8-C9-C10 105°; hydrogen bond N5-H···O3 2.07 Å; hydrogen bond N8-H···N5 2.10 Å, 0.2

**CC(C)c1ccc2ccc([N+](=O)[O-])nc2c1**

1: C1-C2-C4-C5 62°; C9-C10-N11-O12 -180°, 0.0
2: C1-C2-C4-C5 -118°; C9-C10-N11-O12 -179°, 1.9